**Bonds broken and formed (computed, isolated molecules, 298.15 K, bond dissociation enthalpies in kcal/mol, machine-learned potential, ±0.5 kcal/mol)**

CC(Br)CS(C)(=O)=O + ammonia, N -> CS(=O)(=O)CN + bromoethane, CCBr
Broken: C-C in CC(Br)CS(C)(=O)=O 90.3, N-H in ammonia, N 107.2
Formed: C-N in CS(=O)(=O)CN 90.0, C-H in bromoethane, CCBr 98.6
ΔH = 197.5 - 188.6 = 8.9 kcal/mol